Reaction enthalpies from bond strengths, calculated (gas phase, 298.15 K, bond dissociation enthalpies in kJ/mol, machine-learned potential, ±3 kJ/mol)

CC(=O)Oc1ccc2cccc(OC(C)=O)c2c1 + CCl → CC(=O)Oc1cccc2ccc(C)cc12 + CC(=O)OCl; broken C-O in CC(=O)Oc1ccc2cccc(OC(C)=O)c2c1 420, C-Cl in CCl 350; formed C-C in CC(=O)Oc1cccc2ccc(C)cc12 435, O-Cl in CC(=O)OCl 197; ΔH 770 - 632 = 138 kJ/mol

CC(=O)Oc1cccc2ccc(C(F)(F)F)cc12 + [H][H] → CC(=O)Oc1cccc2ccccc12 + FC(F)F; broken C-C in CC(=O)Oc1cccc2ccc(C(F)(F)F)cc12 465, H-H in [H][H] 435; formed C-H in CC(=O)Oc1cccc2ccccc12 472, C-H in FC(F)F 446; ΔH 900 - 918 = -18 kJ/mol